Deprotonation enthalpies, calculated (gas phase, 298.15 K, ±2 kJ/mol)

COC(=O)c1cocc1C(C)=O

| ion formed | atom | deprotonation enthalpy (kJ/mol) |
| --- | --- | --- |
| [CH2-]C(=O)c1cocc1C(=O)OC | C | 1510 |

COC(=O)c1cocc1C(N)=O

| ion formed | atom | deprotonation enthalpy (kJ/mol) |
| --- | --- | --- |
| COC(=O)c1cocc1C([NH-])=O | N | 1498 |

COC(=O)c1cocc1CO

| ion formed | atom | deprotonation enthalpy (kJ/mol) |
| --- | --- | --- |
| COC(=O)c1cocc1C[O-] | O | 1553 |

COC(=O)c1cocc1S

| ion formed | atom | deprotonation enthalpy (kJ/mol) |
| --- | --- | --- |
| COC(=O)c1cocc1[S-] | S | 1426 |

COC(=O)c1cocc1S(C)(=O)=O

| ion formed | atom | deprotonation enthalpy (kJ/mol) |
| --- | --- | --- |
| [CH2-]S(=O)(=O)c1cocc1C(=O)OC | C | 1512 |